Conformers, computed (isolated molecules, atoms numbered as in the SMILES, hydrogens last, from a machine-learned potential, ±0.4 kJ/mol):

C=CCO[C@@H](C=C)Cc1ccccc1

conformer	shape	relative energy (kJ/mol)
1	C1-C2-C3-O4 10°; C2-C3-O4-C5 82°; C3-O4-C5-C6 74°; O4-C5-C6-C7 -123°; O4-C5-C8-C9 65°	0.00
2	C1-C2-C3-O4 1°; C2-C3-O4-C5 -179°; C3-O4-C5-C6 75°; O4-C5-C6-C7 -123°; O4-C5-C8-C9 67°	3.58
3	C1-C2-C3-O4 125°; C2-C3-O4-C5 174°; C3-O4-C5-C6 73°; O4-C5-C6-C7 -122°; O4-C5-C8-C9 65°	4.35
4	C1-C2-C3-O4 127°; C2-C3-O4-C5 175°; C3-O4-C5-C6 68°; O4-C5-C6-C7 -127°; O4-C5-C8-C9 173°	5.45
5	C1-C2-C3-O4 -125°; C2-C3-O4-C5 -179°; C3-O4-C5-C6 69°; O4-C5-C6-C7 -128°; O4-C5-C8-C9 171°	5.83

C=CCO[C@@H](C=C)OC

conformer	shape	relative energy (kJ/mol)
1	C1-C2-C3-O4 -1°; C2-C3-O4-C5 -179°; C3-O4-C5-C6 -63°; O4-C5-C6-C7 133°; O4-C5-O8-C9 64°	0.00
2	C1-C2-C3-O4 -2°; C2-C3-O4-C5 177°; C3-O4-C5-C6 170°; O4-C5-C6-C7 -8°; O4-C5-O8-C9 -59°	0.14
3	C1-C2-C3-O4 -3°; C2-C3-O4-C5 -86°; C3-O4-C5-C6 163°; O4-C5-C6-C7 -9°; O4-C5-O8-C9 -60°	0.22
4	C1-C2-C3-O4 -125°; C2-C3-O4-C5 -171°; C3-O4-C5-C6 -61°; O4-C5-C6-C7 130°; O4-C5-O8-C9 63°	1.63
5	C1-C2-C3-O4 -1°; C2-C3-O4-C5 172°; C3-O4-C5-C6 169°; O4-C5-C6-C7 149°; O4-C5-O8-C9 -51°	3.37

C=CCO[C@@H](C=C)S(C)(=O)=O

conformer	shape	relative energy (kJ/mol)
1	C1-C2-C3-O4 121°; C2-C3-O4-C5 -68°; C3-O4-C5-C6 147°; O4-C5-C6-C7 -3°; O4-C5-S8-C9 -59°	0.00
2	C1-C2-C3-O4 0°; C2-C3-O4-C5 -178°; C3-O4-C5-C6 149°; O4-C5-C6-C7 -4°; O4-C5-S8-C9 -58°	3.78
3	C1-C2-C3-O4 -128°; C2-C3-O4-C5 64°; C3-O4-C5-C6 111°; O4-C5-C6-C7 -1°; O4-C5-S8-C9 -57°	6.94
4	C1-C2-C3-O4 121°; C2-C3-O4-C5 -66°; C3-O4-C5-C6 150°; O4-C5-C6-C7 -157°; O4-C5-S8-C9 -64°	7.19

C=CCO[C@@H](C=C)[S@](C)=O

conformer	shape	relative energy (kJ/mol)
1	C1-C2-C3-O4 122°; C2-C3-O4-C5 -72°; C3-O4-C5-C6 150°; O4-C5-C6-C7 -5°; O4-C5-S8-C9 -68°	0.00
2	C1-C2-C3-O4 -125°; C2-C3-O4-C5 179°; C3-O4-C5-C6 153°; O4-C5-C6-C7 -4°; O4-C5-S8-C9 -68°	2.90
3	C1-C2-C3-O4 2°; C2-C3-O4-C5 -171°; C3-O4-C5-C6 91°; O4-C5-C6-C7 3°; O4-C5-S8-C9 -61°	4.20
4	C1-C2-C3-O4 123°; C2-C3-O4-C5 -70°; C3-O4-C5-C6 150°; O4-C5-C6-C7 12°; O4-C5-S8-C9 178°	4.25
5	C1-C2-C3-O4 125°; C2-C3-O4-C5 -178°; C3-O4-C5-C6 90°; O4-C5-C6-C7 4°; O4-C5-S8-C9 -61°	4.58